Computed vibrations of O=C[C@@H]1Cc2cncc(C(=O)O)c2[C@H]1Br, C10H8BrNO3 (isolated molecules, harmonic):

Harmonic vibrations (cm^-1): 39, 57, 62, 81, 97, 142, 180, 214, 259, 279, 318, 353, 398, 431, 479, 535, 579, 602, 623, 657, 684, 694, 760, 769, 810, 844, 871, 915, 942, 959, 987, 1003, 1043, 1079, 1152, 1161, 1190, 1202, 1208, 1226, 1258, 1265, 1282, 1308, 1344, 1347, 1400, 1416, 1453, 1473, 1508, 1625, 1642, 1782, 1793, 2929, 3062, 3076, 3125, 3155, 3174, 3205, 3774
Zero-point energy: 4.543 eV
Entropy at 298.15 K (vibrations below 60 cm^-1 counted as 60): 487.8 J/(mol K)
Rotational constants (GHz): 0.511, 0.453, 0.322